Calculated positions (Å) and forces (eV/Å, ±0.009), distorted molecules. Atoms in the order of the SMILES, hydrogens last

**C=C/C=C\C(=O)CN**

Energy above the relaxed shape: 0.257 eV

{"atoms": ["C", "C", "C", "C", "C", "O", "C", "N", "H", "H", "H", "H", "H", "H", "H", "H", "H"],
 "positions": [[-3.121, -0.458, -1.659], [-1.888, -0.123, -1.112], [-1.211, -1.083, -0.293], [-0.033, -0.877, 0.351], [0.773, 0.354, 0.335], [0.435, 1.341, -0.224], [2.05, 0.244, 1.14], [2.885, 1.44, 1.186], [-3.479, -1.437, -1.62], [-3.618, 0.225, -2.316], [-1.501, 0.848, -1.246], [-1.684, -2.024, -0.169], [0.367, -1.726, 0.868], [1.789, -0.054, 2.185], [2.664, -0.576, 0.753], [3.166, 1.717, 0.25], [2.306, 2.189, 1.522]],
 "forces": [[2.883, 1.585, 0.267], [-3.071, -1.166, -0.782], [1.174, 0.978, 0.34], [-0.684, -0.536, -0.546], [0.406, -2.4, 1.3], [-0.415, 2.545, -1.237], [0.774, 0.18, 0.623], [-0.148, -0.352, -0.086], [-0.623, -1.34, 0.344], [-0.282, 0.302, -0.062], [0.432, 0.751, -0.06], [-0.351, -0.772, 0.011], [0.278, -0.214, 0.426], [0.08, 0.211, -0.737], [-0.237, -0.054, -0.042], [-0.133, -0.154, 0.133], [-0.083, 0.434, 0.109]]}

**CC(C)(C)[C@@H](N)CCO**

Energy above the relaxed shape: 0.462 eV

{"atoms": ["C", "C", "C", "C", "C", "N", "C", "C", "O", "H", "H", "H", "H", "H", "H", "H", "H", "H", "H", "H", "H", "H", "H", "H", "H", "H"],
 "positions": [[0.59, -1.103, 1.574], [0.84, -0.74, 0.149], [1.03, -1.96, -0.699], [2.157, 0.059, 0.091], [-0.33, 0.112, -0.478], [-1.601, -0.56, -0.679], [-0.662, 1.425, 0.33], [-1.49, 2.434, -0.389], [-2.795, 1.964, -0.603], [1.36, -1.763, 1.964], [0.421, -0.256, 2.251], [-0.387, -1.677, 1.673], [1.143, -1.706, -1.77], [0.146, -2.637, -0.61], [1.834, -2.537, -0.379], [2.145, 0.918, 0.767], [2.295, 0.463, -0.906], [2.993, -0.594, 0.36], [0.019, 0.42, -1.453], [-1.917, -0.923, 0.267], [-1.421, -1.332, -1.279], [-1.131, 1.132, 1.301], [0.298, 1.912, 0.631], [-1.596, 3.3, 0.161], [-1.022, 2.626, -1.345], [-2.75, 1.026, -0.85]],
 "forces": [[-2.162, -0.978, 1.062], [0.182, 1.441, -0.518], [-2.273, -0.334, -1.081], [-0.43, 0.197, 0.1], [0.166, 1.52, 1.342], [-0.402, -0.354, 1.873], [1.808, -1.014, 1.269], [-0.361, -2.282, -1.28], [-0.949, -0.11, -0.142], [0.137, 0.104, 0.097], [0.525, -0.027, -0.287], [1.04, 0.344, -0.191], [0.084, -0.1, 0.502], [0.492, 0.443, -0.161], [1.613, -0.869, 0.467], [0.043, -0.194, 0.066], [0.259, -0.069, -0.273], [-0.074, 0.184, -0.107], [0.165, 0.125, -0.47], [0.372, 0.35, -1.678], [-0.307, -0.886, -0.357], [0.063, 0.192, -0.708], [-0.563, -0.303, -0.29], [0.035, 1.952, 1.097], [0.295, 0.435, -0.365], [0.24, 0.233, 0.031]]}

**COc1ccc(C(=O)/C=C/[C@@H](O)Cl)cc1**

Energy above the relaxed shape: 2.520 eV

{"atoms": ["C", "O", "C", "C", "C", "C", "C", "O", "C", "C", "C", "O", "Cl", "C", "C", "H", "H", "H", "H", "H", "H", "H", "H", "H", "H", "H"],
 "positions": [[-1.483, -1.344, -4.445], [-0.248, -1.321, -4.048], [0.068, -0.971, -2.805], [-0.863, -0.575, -1.866], [-0.459, -0.094, -0.496], [0.911, -0.19, -0.229], [1.327, 0.119, 1.136], [2.543, -0.024, 1.487], [0.37, 0.854, 2.095], [0.721, 0.958, 3.446], [-0.21, 1.602, 4.406], [-1.43, 2.058, 3.758], [-0.624, 0.38, 5.709], [1.816, -0.562, -1.081], [1.446, -0.987, -2.361], [-1.51, -1.702, -5.391], [-1.89, -0.42, -4.44], [-2.067, -2.097, -3.764], [-1.925, -0.601, -2.093], [-1.13, 0.137, 0.109], [-0.499, 1.151, 1.674], [1.602, 0.532, 3.78], [0.361, 2.389, 4.943], [-1.939, 2.503, 4.434], [2.848, -0.653, -0.805], [2.173, -1.316, -3.104]],
 "forces": [[-3.828, -3.34, 2.599], [5.936, -0.272, 0.76], [1.42, 0.597, 2.109], [-0.388, 1.358, 3.022], [5.584, -4.102, -9.44], [-4.538, 1.931, 4.514], [3.328, 1.614, 2.402], [-3.142, -0.043, -0.706], [4.278, -2.187, 2.671], [-3.307, 0.48, -4.083], [-0.743, 0.492, -0.105], [2.194, -0.668, 0.8], [0.081, 0.36, -0.304], [2.747, -2.5, -5.024], [-0.8, 0.092, -1.198], [-0.099, -1.204, -2.932], [-1.855, 3.016, 0.268], [0.324, 1.393, -1.218], [0.183, 0.143, 0.026], [-5.574, 2.028, 5.219], [-2.647, 1.25, -0.608], [1.617, -0.619, 0.682], [-0.845, -0.19, -0.2], [-0.126, 0.097, 0.174], [0.227, 0.165, 0.217], [-0.031, 0.106, 0.355]]}

**CC(C)(C)[C@@H](O)[C@H](O)CCC(=O)O**

Energy above the relaxed shape: 10.010 eV

{"atoms": ["C", "C", "C", "C", "C", "O", "C", "O", "C", "C", "C", "O", "O", "H", "H", "H", "H", "H", "H", "H", "H", "H", "H", "H", "H", "H", "H", "H", "H", "H", "H"],
 "positions": [[-2.091, -0.807, -1.458], [-1.582, -1.044, -0.052], [-2.533, -0.675, 1.014], [-1.287, -2.59, -0.059], [-0.031, -0.332, 0.246], [0.864, -1.029, -0.52], [-0.105, 1.162, 0.13], [0.107, 1.503, -1.213], [1.019, 1.739, 0.891], [2.372, 0.847, 1.083], [3.103, 1.404, -0.264], [2.614, 1.939, -1.167], [4.365, 0.991, -0.25], [-2.298, 0.36, -1.46], [-1.351, -1.06, -2.084], [-3.127, -1.309, -1.629], [-3.246, -1.314, 0.973], [-1.984, -1.018, 1.886], [-2.893, 0.332, 1.058], [-0.457, -2.935, -0.841], [-1.04, -2.92, 0.987], [-2.165, -3.171, -0.055], [0.194, -0.887, 1.07], [0.92, -0.415, -1.562], [-0.978, 1.465, 0.425], [0.866, 1.884, -1.381], [0.922, 2.902, 0.767], [0.505, 1.718, 2.065], [2.727, 1.433, 1.824], [2.255, 0.083, 1.112], [5.074, 1.255, -1.018]],
 "forces": [[-4.355, 3.869, 2.996], [2.624, -1.1, -1.663], [4.759, 2.044, 1.027], [2.188, 0.267, 1.277], [-4.771, -2.477, -2.628], [2.107, 3.292, -6.766], [6.388, -2.219, -2.216], [-7.554, -3.358, -0.455], [-2.444, 0.884, 6.036], [1.8, 32.1, -6.671], [1.786, -3.951, 3.356], [-1.431, 2.467, -2.875], [3.894, 0.201, -1.301], [0.34, -2.15, -0.787], [2.159, -0.879, -2.874], [1.996, 0.584, 0.112], [-5.341, -3.787, -0.395], [-0.16, 0.778, 0.946], [0.062, 0.563, 0.034], [-2.077, 0.786, 1.866], [1.033, 0.455, -0.644], [-1.554, -0.542, -1.33], [0.052, 0.12, 3.922], [-0.357, -2.532, 4.474], [-4.846, 1.969, 1.572], [5.983, 2.898, -0.657], [1.599, -2.079, -0.121], [1.456, -0.084, -2.648], [2.088, 0.586, 2.786], [-4.067, -28.183, 1.315], [-3.357, -0.521, 2.311]]}

**CS[C@@H]1C(=O)NC(=O)[C@H]1c1ccc([N+](=O)[O-])cc1**

Energy above the relaxed shape: 6.738 eV

{"atoms": ["C", "S", "C", "C", "O", "N", "C", "O", "C", "C", "C", "C", "C", "N", "O", "O", "C", "C", "H", "H", "H", "H", "H", "H", "H", "H", "H", "H"],
 "positions": [[-0.482, -2.929, -2.721], [-1.35, -2.311, -1.231], [0.077, -1.861, -0.404], [0.678, -2.799, 0.41], [1.233, -3.779, -0.056], [0.652, -2.684, 1.775], [0.04, -1.489, 2.121], [-0.034, -1.076, 3.204], [-0.582, -0.873, 0.912], [-0.387, 0.655, 0.531], [0.889, 1.213, 1.131], [1.185, 2.591, 0.639], [-0.058, 3.269, 0.075], [0.198, 4.654, -0.168], [-0.512, 5.349, -0.811], [1.282, 5.286, 0.224], [-1.099, 2.725, -0.299], [-1.391, 1.3, -0.045], [0.217, -2.212, -3.228], [-1.034, -3.405, -3.329], [0.338, -3.915, -2.322], [0.688, -1.224, -0.909], [1.157, -3.222, 2.425], [-1.631, -1.072, 0.992], [1.479, 0.728, 1.622], [1.963, 3.009, 1.089], [-1.759, 3.254, -0.793], [-2.243, 0.835, -0.323]],
 "forces": [[7.149, 0.103, 5.359], [-0.521, -0.859, -2.376], [-4.385, 4.327, 4.038], [3.63, -6.077, 1.042], [0.378, -0.37, -0.491], [-1.704, 2.888, -1.161], [0.443, -1.002, -2.183], [-0.19, 1.627, 3.94], [1.053, 0.877, -3.372], [3.27, -3.805, 4.688], [-8.389, 9.282, -9.913], [-6.877, -5.445, 0.887], [11.362, 2.117, 3.554], [4.599, 4.358, 0.66], [-3.661, -0.046, -1.803], [-1.526, -3.478, 0.473], [-5.333, -7.3, -0.391], [3.13, 4.272, -0.251], [-1.011, -0.311, 0.645], [-4.483, -2.961, -4.458], [-2.379, 3.063, -0.96], [1.938, 1.468, -1.585], [0.593, -0.896, 0.444], [-0.723, -0.249, -0.14], [6.5, -5.586, 5.437], [3.121, 2.501, 1.06], [-3.42, 2.651, -2.202], [-2.565, -1.147, -0.941]]}

**C[Si](C)(C)/C=C/OC[C@@H]1CO1**

Energy above the relaxed shape: 6.231 eV

{"atoms": ["C", "Si", "C", "C", "C", "C", "O", "C", "C", "C", "O", "H", "H", "H", "H", "H", "H", "H", "H", "H", "H", "H", "H", "H", "H", "H", "H"],
 "positions": [[-0.099, -2.546, -2.061], [0.583, -1.912, -0.685], [0.663, -3.267, 0.658], [2.422, -1.743, -0.85], [0.15, -0.395, -0.048], [0.832, 0.683, 0.247], [0.416, 1.828, 0.616], [-0.839, 2.119, 0.738], [-1.019, 3.672, 1.342], [-2.462, 4.186, 1.103], [-1.335, 4.601, 0.258], [-1.234, -2.55, -2.048], [0.331, -3.439, -2.533], [0.079, -1.742, -3.005], [1.1, -2.988, 1.481], [-0.6, -3.389, 0.855], [0.869, -4.189, 0.343], [2.669, -1.178, -1.848], [3.262, -1.549, 0.005], [3.063, -2.693, -1.385], [-0.892, -0.223, 0.211], [1.838, 0.809, -0.159], [-1.19, 1.5, 1.757], [-1.519, 2.002, 0.102], [-0.453, 3.914, 2.226], [-2.679, 5.078, 1.77], [-3.318, 3.593, 0.715]],
 "forces": [[-3.348, 0.698, -7.937], [5.863, -2.507, 4.969], [-8.139, 2.225, -3.292], [5.489, -1.418, -3.093], [-3.834, 1.985, 1.491], [3.37, -1.497, -3.021], [3.015, 2.914, -0.327], [0.1, 3.314, 12.396], [-2.951, -2.615, -3.292], [2.256, 1.404, 1.45], [-0.111, -0.831, 1.094], [1.245, -0.484, 0.012], [-0.355, -0.029, 0.693], [-0.366, -1.693, 2.406], [2.283, 1.423, 4.547], [3.134, 0.24, 0.165], [1.327, -3.52, -1.4], [-0.209, 0.335, 2.011], [-2.504, 0.195, -1.882], [-2.224, 1.382, 1.673], [-0.448, -0.371, 0.026], [0.24, -0.449, 0.836], [0.074, 1.132, -2.31], [-4.839, -1.279, -6.222], [0.248, 0.516, -0.195], [-0.355, -1.474, -0.807], [1.038, 0.402, 0.007]]}